Tautomeric equilibria, computed (isolated molecules, 298.15 K, ±1.5 kJ/mol)

tautomer A     tautomer B     ΔH (A to B) (kJ/mol)  ΔG (A to B) (kJ/mol)  B at equilibrium (%)
COCCOCC(=O)O   COCCOC=C(O)O   94                    95                    <1
Fc1ncccc1S     FC1=NC=CCC1=S  121                   121                   <1
O=C1CCC1CF     OC1=CCC1CF     58                    59                    <1
O=C1CCC1CF     OC1=C(CF)CC1   55                    55                    <1
CC(=O)NCC(C)N  C=C(O)NCC(C)N  102                   110                   <1
CC(=O)NCC(C)N  CC(O)=NCC(C)N  48                    55                    <1